Calculated positions (Å) and forces (eV/Å, ±0.009), distorted molecules. Atoms in the order of the SMILES, hydrogens last

# C[S@@](=O)[C@@H](C#N)C[C@@H]1CO1

Energy above the relaxed shape: 6.679 eV

atom,x (Å),y (Å),z (Å),Fx (eV/Å),Fy (eV/Å),Fz (eV/Å)
C1,1.868,-0.888,2.474,2.409,3.591,-6.016
S2,0.512,0.117,1.965,-0.493,6.630,-3.715
O3,0.944,1.613,1.362,-0.671,-3.933,2.382
C4,0.105,-0.578,0.225,-8.605,-1.498,5.093
C5,-0.586,-1.837,0.701,-4.411,-8.339,6.918
N6,-1.167,-2.796,1.467,4.888,8.050,-6.644
C7,-1.112,0.012,-0.568,-0.340,6.169,2.821
C8,-0.475,1.260,-1.356,-4.659,-9.145,-2.486
C9,-0.881,1.218,-2.713,-1.945,1.407,-3.919
O10,0.291,0.519,-2.443,-0.096,0.326,0.232
H11,2.307,-0.515,3.308,0.869,0.424,2.740
H12,2.578,-0.834,1.551,-0.677,-0.058,1.842
H13,1.339,-1.695,2.317,-1.814,-5.331,0.833
H14,0.850,-0.952,-0.216,6.399,-1.600,-4.037
H15,-1.862,-0.582,-1.173,1.633,0.209,0.814
H16,-1.804,0.668,0.333,1.678,-2.273,-2.311
H17,0.115,1.796,-0.843,3.667,4.767,3.441
H18,-0.726,2.145,-3.271,0.150,-0.153,-0.093
H19,-1.815,0.681,-3.260,2.018,0.759,2.101

# O=C[C@@H](/C=C/[C@H]1CO1)c1cccs1

Energy above the relaxed shape: 1.091 eV

atom,x (Å),y (Å),z (Å),Fx (eV/Å),Fy (eV/Å),Fz (eV/Å)
O1,1.935,-0.236,2.770,0.046,0.004,-0.068
C2,0.928,-0.329,2.118,-0.412,0.248,-0.029
C3,0.651,0.481,0.859,-1.723,0.342,-0.489
C4,0.507,-0.473,-0.289,0.251,-0.060,0.046
C5,1.346,-0.507,-1.325,-0.046,-0.044,-0.036
C6,1.220,-1.478,-2.434,0.004,0.034,-0.003
C7,1.449,-2.913,-2.221,-0.020,0.028,0.001
O8,0.127,-2.389,-2.363,0.010,-0.014,0.002
C9,-0.737,1.294,0.984,13.003,-0.595,7.364
C10,-1.760,1.288,0.348,-8.971,-0.342,-5.979
C11,-2.737,2.184,0.865,-0.907,0.756,0.391
C12,-2.300,2.848,1.973,-0.382,0.086,-0.133
S13,-0.704,2.395,2.393,-0.324,-0.580,-0.936
H14,0.121,-1.029,2.401,0.027,-0.049,0.007
H15,1.515,1.130,0.703,-0.266,0.204,0.022
H16,-0.313,-1.181,-0.255,-0.005,-0.018,-0.010
H17,2.166,0.199,-1.391,0.016,-0.007,0.004
H18,1.405,-1.087,-3.428,-0.004,-0.008,-0.010
H19,1.699,-3.246,-1.222,0.006,-0.007,0.008
H20,1.786,-3.531,-3.042,0.001,-0.010,-0.011
H21,-1.904,0.674,-0.528,-0.185,0.018,-0.074
H22,-3.715,2.325,0.433,-0.025,0.025,0.009
H23,-2.825,3.581,2.562,-0.096,-0.011,-0.074

# C=C(C)NC(=O)NOc1ccccc1

Energy above the relaxed shape: 11.920 eV

atom,x (Å),y (Å),z (Å),Fx (eV/Å),Fy (eV/Å),Fz (eV/Å)
C1,-0.457,0.197,3.988,1.189,9.366,-3.884
C2,-0.406,0.799,2.671,-1.173,-1.567,5.240
C3,-0.608,2.329,2.317,24.507,-1.250,14.255
N4,-0.674,-0.077,1.625,1.216,23.700,-3.400
C5,-0.766,-1.190,1.615,-0.544,-24.162,-2.273
O6,-0.721,-2.141,2.417,-0.448,1.623,2.252
N7,-0.616,-1.925,0.342,0.567,3.168,-2.014
O8,-1.089,-1.075,-0.732,0.616,1.857,-2.202
C9,-0.146,-0.610,-1.727,2.481,-4.138,6.075
C10,-0.608,0.067,-2.738,-6.662,1.304,-0.011
C11,0.188,0.470,-3.699,5.994,-2.156,4.448
C12,1.579,0.141,-3.397,-2.994,10.334,-16.435
C13,1.999,-0.626,-2.580,11.324,-5.583,4.031
C14,1.217,-0.946,-1.624,-3.479,-4.532,8.617
H15,-0.207,0.931,4.771,-0.463,-0.026,-0.344
H16,-0.369,-0.690,4.345,0.120,-5.975,0.911
H17,-1.306,2.317,1.916,-20.067,1.442,-11.354
H18,0.396,2.747,1.859,-2.322,-1.081,-0.324
H19,-0.359,2.855,3.351,-1.960,-0.827,-1.989
H20,-0.776,0.636,0.708,0.255,-3.727,2.215
H21,-1.286,-2.619,0.139,-0.824,-1.331,1.299
H22,-1.735,0.242,-2.629,1.525,-0.134,-0.885
H23,-0.153,0.840,-4.508,-1.709,3.019,-5.523
H24,2.417,0.522,-4.372,-2.638,-1.042,2.923
H25,3.168,-0.874,-2.680,-2.794,0.212,0.908
H26,1.666,-1.563,-0.664,-1.714,1.508,-2.535